Computed positions (Å), relaxed positions (Å), forces (eV/Å, ±0.009) and work on the way back, half of force times distance (eV), a distorted molecule. Atoms in the order of the SMILES, hydrogens last

O=C(CCl)NCC(F)(F)F

atom x y z x0 y0 z0 Fx Fy Fz work
O1 -0.217 -0.798 -1.935 -0.241 -0.733 -1.894 0.627 2.613 2.286 0.124
C2 -0.148 0.252 -1.236 -0.277 0.264 -1.200 -1.519 -3.675 1.103 0.096
C3 -0.114 1.558 -2.059 -0.174 1.615 -1.883 -7.896 -1.004 4.634 0.616
Cl4 -0.346 2.951 -0.902 -0.263 3.035 -0.811 0.116 0.028 -0.589 -0.021
N5 -0.318 0.225 0.297 -0.413 0.251 0.145 0.570 -1.554 -6.978 0.483
C6 -0.541 -1.142 0.963 -0.475 -0.987 0.870 4.631 5.966 -2.693 0.740
C7 0.734 -1.324 1.640 0.791 -1.227 1.658 -0.596 1.742 3.950 0.103
F8 0.958 -0.234 2.521 1.009 -0.234 2.534 -0.770 -1.475 -0.165 -0.021
F9 1.796 -1.313 0.968 1.865 -1.307 0.875 2.290 -1.588 -1.789 0.157
F10 0.495 -2.424 2.398 0.699 -2.363 2.352 1.500 0.034 -0.092 0.156
H11 0.711 1.702 -2.496 0.776 1.654 -2.406 6.238 0.904 -3.494 0.024
H12 -1.035 1.539 -2.740 -0.982 1.691 -2.603 1.605 0.000 0.935 0.107
H13 -0.384 1.182 0.506 -0.415 1.127 0.639 -0.418 0.893 1.935 0.111
H14 -1.026 -0.871 1.775 -1.307 -0.994 1.571 -4.510 -0.304 3.054 0.341
H15 -0.461 -1.783 0.182 -0.593 -1.795 0.153 -1.866 -2.578 -2.099 0.169

Sum of the work: 3.186 eV. Energy above the relaxed shape: 3.540 eV